**Bonds broken and formed (calculated, isolated molecules, 298.15 K, bond dissociation enthalpies in kcal/mol, from a machine-learned potential, ±0.5 kcal/mol)**

C=Cc1ccnc(N(C)C)c1 + hydrogen ([H][H]) -> dimethylamine (CNC) + C=Cc1ccncc1: ΔH -0.9 kcal/mol
  broken: N-C in C=Cc1ccnc(N(C)C)c1 96.2, H-H in hydrogen ([H][H]) 104.1
  formed: N-H in dimethylamine (CNC) 93.8, C-H in C=Cc1ccncc1 107.4